Distorted molecules: computed positions (Å) and forces (eV/Å, ±0.009); atoms in the order of the SMILES, hydrogens last

CO/C(COc1ccccc1)=N\CCCO

Energy above the relaxed shape: 11.085 eV

| atom | x (Å) | y (Å) | z (Å) | Fx (eV/Å) | Fy (eV/Å) | Fz (eV/Å) |
| --- | --- | --- | --- | --- | --- | --- |
| C1 | -3.274 | -0.901 | -0.512 | -0.855 | -8.381 | -10.204 |
| O2 | -1.900 | -1.132 | -1.024 | -1.792 | 4.265 | 2.092 |
| C3 | -1.271 | 0.099 | -0.829 | 9.072 | -8.599 | -10.507 |
| C4 | -1.464 | 1.232 | -0.224 | -8.417 | 7.431 | 6.325 |
| O5 | -1.923 | 1.021 | 1.361 | 2.728 | -0.481 | -3.512 |
| C6 | -0.723 | 0.627 | 2.037 | -3.483 | 2.406 | -2.401 |
| C7 | -1.166 | 0.339 | 3.277 | 14.540 | -0.091 | 0.432 |
| C8 | -0.039 | 0.220 | 4.202 | -0.512 | -3.118 | 1.910 |
| C9 | 1.332 | 0.166 | 3.854 | -0.022 | 1.579 | -1.333 |
| C10 | 1.562 | 0.657 | 2.511 | 2.180 | -2.018 | -0.383 |
| C11 | 0.553 | 0.862 | 1.522 | 1.467 | -0.569 | 2.834 |
| N12 | -0.114 | 0.137 | -1.714 | -3.042 | 3.040 | 4.249 |
| C13 | 0.258 | -0.900 | -2.545 | 3.630 | -4.617 | 2.606 |
| C14 | 1.681 | -0.896 | -3.263 | -5.077 | 16.054 | 3.897 |
| C15 | 2.872 | -0.196 | -2.395 | -10.409 | -2.425 | 8.446 |
| O16 | 2.522 | 1.108 | -1.642 | 5.378 | -1.778 | -2.790 |
| H17 | -3.591 | -2.087 | -0.626 | -0.065 | 3.107 | 0.641 |
| H18 | -3.243 | -0.679 | 0.371 | 0.179 | 2.763 | 9.568 |
| H19 | -3.950 | -0.341 | -1.159 | 0.594 | 0.271 | -0.024 |
| H20 | -0.918 | 2.162 | -0.163 | 1.016 | -0.765 | -0.734 |
| H21 | -2.579 | 1.657 | -0.468 | 2.227 | -0.861 | 0.086 |
| H22 | -2.020 | 0.301 | 3.570 | -9.972 | -0.449 | 3.011 |
| H23 | -0.198 | -0.279 | 5.220 | -0.375 | 1.265 | -1.194 |
| H24 | 2.242 | -0.119 | 4.569 | -2.471 | 0.766 | -1.650 |
| H25 | 2.646 | 0.549 | 2.147 | -1.654 | 0.748 | 0.436 |
| H26 | 0.878 | 1.187 | 0.537 | -0.538 | -0.280 | 0.323 |
| H27 | 0.683 | -1.714 | -1.755 | -1.742 | 0.783 | -0.961 |
| H28 | -0.552 | -1.355 | -3.049 | -0.631 | -0.589 | -0.960 |
| H29 | 1.449 | 0.032 | -4.082 | 0.969 | -2.363 | 1.302 |
| H30 | 1.992 | -1.597 | -3.737 | 3.230 | -9.060 | -5.277 |
| H31 | 3.625 | -0.262 | -2.966 | 6.183 | 0.642 | -3.404 |
| H32 | 2.809 | -1.001 | -1.397 | 1.269 | 1.897 | -2.730 |
| H33 | 1.630 | 1.188 | -1.496 | -3.607 | -0.573 | -0.095 |

O=[N+]([O-])c1ccc(CCCc2ccccc2)cc1

Energy above the relaxed shape: 2.041 eV

| atom | x (Å) | y (Å) | z (Å) | Fx (eV/Å) | Fy (eV/Å) | Fz (eV/Å) |
| --- | --- | --- | --- | --- | --- | --- |
| O1 | 1.151 | -3.632 | 4.475 | -0.715 | 0.119 | -1.818 |
| N2 | 0.786 | -3.709 | 3.268 | 0.744 | -1.832 | 2.554 |
| O3 | 0.326 | -4.722 | 2.772 | -0.393 | -0.353 | -0.016 |
| C4 | 0.997 | -2.622 | 2.423 | 1.143 | 2.314 | -0.674 |
| C5 | 1.617 | -1.507 | 2.934 | -0.085 | 2.806 | -0.030 |
| C6 | 1.765 | -0.327 | 2.141 | 0.442 | -0.399 | 0.150 |
| C7 | 1.391 | -0.335 | 0.790 | -0.027 | -0.422 | 0.680 |
| C8 | 1.647 | 0.910 | -0.016 | -3.710 | -1.639 | -3.477 |
| C9 | 0.683 | 2.076 | 0.329 | 1.028 | -0.065 | -3.176 |
| C10 | -0.834 | 1.786 | 0.260 | 1.241 | 1.548 | 1.370 |
| C11 | -1.314 | 1.425 | -1.075 | -0.393 | -1.921 | -0.326 |
| C12 | -1.863 | 0.137 | -1.303 | 1.146 | 2.830 | 1.417 |
| C13 | -2.220 | -0.240 | -2.517 | -1.215 | 1.366 | -5.992 |
| C14 | -2.124 | 0.640 | -3.698 | 2.972 | 2.925 | 7.399 |
| C15 | -1.514 | 1.983 | -3.405 | -2.699 | -6.024 | -2.507 |
| C16 | -1.130 | 2.232 | -2.162 | 1.173 | 2.981 | 1.789 |
| C17 | 0.815 | -1.519 | 0.276 | 0.763 | 0.602 | 0.286 |
| C18 | 0.691 | -2.647 | 1.082 | -1.373 | -1.133 | -1.000 |
| H19 | 1.849 | -1.412 | 3.972 | 0.219 | -0.356 | 0.374 |
| H20 | 2.237 | 0.628 | 2.509 | -0.535 | -1.393 | 0.035 |
| H21 | 1.395 | 0.649 | -1.160 | 0.791 | 0.375 | 2.261 |
| H22 | 2.661 | 1.140 | 0.026 | 1.656 | 0.831 | 0.191 |
| H23 | 0.983 | 2.929 | -0.365 | -0.612 | -0.947 | 0.762 |
| H24 | 1.015 | 2.357 | 1.252 | 0.116 | 1.123 | 2.819 |
| H25 | -1.278 | 2.717 | 0.706 | -0.102 | -0.910 | -0.594 |
| H26 | -1.016 | 0.968 | 0.927 | -0.352 | -0.401 | 0.582 |
| H27 | -2.072 | -0.486 | -0.507 | -0.147 | -1.171 | 1.660 |
| H28 | -2.751 | -1.126 | -2.718 | -0.270 | -1.262 | 0.160 |
| H29 | -2.406 | 0.415 | -4.619 | -1.292 | -1.232 | -3.711 |
| H30 | -1.389 | 2.569 | -4.245 | 0.379 | 1.613 | -1.159 |
| H31 | -0.697 | 3.224 | -2.000 | 0.026 | -0.262 | 0.194 |
| H32 | 0.559 | -1.498 | -0.773 | -0.166 | -0.412 | -0.009 |
| H33 | 0.252 | -3.595 | 0.735 | 0.249 | 0.701 | -0.195 |

C=C[C@@H](OC/C=C\[Si](C)(C)C)C(F)F

Energy above the relaxed shape: 0.583 eV

| atom | x (Å) | y (Å) | z (Å) | Fx (eV/Å) | Fy (eV/Å) | Fz (eV/Å) |
| --- | --- | --- | --- | --- | --- | --- |
| C1 | 2.775 | 1.323 | -1.367 | 1.999 | -1.214 | -1.707 |
| C2 | 2.029 | 1.895 | -0.467 | -1.260 | 1.484 | 0.671 |
| C3 | 1.730 | 1.282 | 0.849 | -0.543 | 0.048 | 1.192 |
| O4 | 2.242 | -0.019 | 1.007 | 0.190 | 0.233 | -0.285 |
| C5 | 1.351 | -1.012 | 0.531 | 0.225 | -1.507 | 2.804 |
| C6 | 0.225 | -1.209 | 1.567 | -1.009 | 0.500 | -3.125 |
| C7 | -1.082 | -1.179 | 1.217 | -0.444 | -0.339 | 0.561 |
| Si8 | -1.908 | -0.955 | -0.471 | 0.181 | -0.243 | 0.068 |
| C9 | -3.762 | -1.091 | -0.191 | 0.771 | 1.946 | -0.523 |
| C10 | -1.489 | 0.711 | -1.162 | 0.445 | 0.554 | -1.749 |
| C11 | -1.363 | -2.264 | -1.705 | 1.567 | -0.630 | 1.543 |
| C12 | 2.319 | 2.087 | 2.015 | 2.414 | 0.266 | -3.313 |
| F13 | 1.925 | 1.668 | 3.162 | -1.227 | -0.694 | 2.404 |
| F14 | 1.967 | 3.388 | 1.836 | -0.180 | 0.240 | 0.366 |
| H15 | 3.004 | 1.802 | -2.339 | -0.269 | -0.418 | 0.775 |
| H16 | 3.284 | 0.358 | -1.133 | -0.553 | 0.869 | -0.345 |
| H17 | 1.548 | 2.870 | -0.652 | 0.308 | -0.583 | 0.086 |
| H18 | 0.640 | 1.305 | 1.026 | 0.117 | -0.157 | -0.119 |
| H19 | 0.967 | -0.782 | -0.420 | -0.460 | 0.311 | -1.321 |
| H20 | 1.947 | -1.957 | 0.502 | -0.378 | 0.753 | -0.215 |
| H21 | 0.497 | -1.330 | 2.558 | 0.750 | -0.264 | 1.762 |
| H22 | -1.833 | -1.351 | 2.031 | 0.790 | 0.173 | -0.521 |
| H23 | -3.992 | -2.044 | 0.182 | -0.562 | -1.251 | 0.595 |
| H24 | -4.263 | -0.922 | -1.148 | -0.076 | -0.144 | 0.107 |
| H25 | -4.092 | -0.288 | 0.496 | 0.064 | -0.543 | -0.204 |
| H26 | -1.726 | 1.515 | -0.496 | -0.329 | 0.482 | 0.530 |
| H27 | -2.028 | 0.924 | -2.129 | 0.281 | -0.324 | 0.920 |
| H28 | -0.422 | 0.873 | -1.428 | -0.473 | -0.406 | 0.259 |
| H29 | -0.244 | -2.193 | -1.890 | -1.332 | -0.127 | 0.087 |
| H30 | -1.889 | -2.204 | -2.618 | -0.504 | 0.217 | -1.153 |
| H31 | -1.570 | -3.272 | -1.281 | 0.234 | 0.539 | -0.238 |
| H32 | 3.435 | 2.012 | 1.966 | -0.734 | 0.233 | 0.089 |

O=C(/C=C\[C@@H](O)CF)Cc1ccccc1

Energy above the relaxed shape: 0.169 eV

| atom | x (Å) | y (Å) | z (Å) | Fx (eV/Å) | Fy (eV/Å) | Fz (eV/Å) |
| --- | --- | --- | --- | --- | --- | --- |
| O1 | 0.872 | -1.066 | -1.591 | -0.006 | -0.012 | -0.034 |
| C2 | 0.967 | -0.541 | -0.498 | 0.014 | 0.029 | 0.034 |
| C3 | 0.248 | -1.042 | 0.695 | -0.014 | -0.043 | -0.010 |
| C4 | -0.311 | -2.257 | 0.786 | 0.010 | 0.014 | 0.003 |
| C5 | -0.378 | -3.310 | -0.274 | -0.004 | 0.002 | 0.009 |
| O6 | -0.543 | -4.548 | 0.399 | -0.008 | -0.007 | -0.023 |
| C7 | -1.557 | -3.055 | -1.191 | -0.012 | -0.027 | -0.006 |
| F8 | -1.654 | -4.133 | -2.069 | 0.000 | 0.014 | 0.013 |
| C9 | 1.832 | 0.688 | -0.283 | -0.011 | -0.002 | -0.003 |
| C10 | 0.976 | 1.878 | 0.076 | -0.004 | -0.010 | -0.034 |
| C11 | 1.032 | 2.453 | 1.343 | -0.017 | 0.029 | -0.006 |
| C12 | 0.217 | 3.535 | 1.667 | -0.046 | 0.066 | 0.049 |
| C13 | -0.665 | 4.047 | 0.725 | -1.520 | 2.023 | 0.623 |
| C14 | -0.729 | 3.477 | -0.543 | -0.072 | 0.088 | 0.022 |
| C15 | 0.085 | 2.399 | -0.864 | 0.025 | -0.032 | -0.005 |
| H16 | 0.223 | -0.389 | 1.557 | 0.001 | 0.011 | 0.015 |
| H17 | -0.779 | -2.548 | 1.718 | 0.000 | 0.000 | 0.005 |
| H18 | 0.530 | -3.310 | -0.879 | 0.011 | 0.000 | -0.008 |
| H19 | -0.718 | -5.211 | -0.274 | 0.006 | 0.012 | 0.018 |
| H20 | -2.486 | -3.013 | -0.623 | 0.006 | 0.000 | -0.006 |
| H21 | -1.406 | -2.151 | -1.773 | 0.001 | 0.012 | -0.005 |
| H22 | 2.385 | 0.863 | -1.204 | 0.000 | 0.002 | 0.003 |
| H23 | 2.539 | 0.489 | 0.523 | 0.005 | -0.005 | 0.001 |
| H24 | 1.722 | 2.059 | 2.078 | -0.004 | 0.004 | 0.003 |
| H25 | 0.275 | 3.974 | 2.653 | 0.003 | -0.005 | -0.010 |
| H26 | -1.363 | 4.970 | 1.001 | 1.644 | -2.175 | -0.659 |
| H27 | -1.413 | 3.873 | -1.280 | -0.006 | -0.003 | -0.018 |
| H28 | 0.033 | 1.955 | -1.851 | 0.000 | 0.014 | 0.027 |